Conformers (computed, isolated molecules, atoms numbered as in the SMILES, hydrogens last, machine-learned potential, ±0.4 kJ/mol)

**C=C/C=C(/Cl)C(=O)CCO**

conformer,shape,ΔE (kJ/mol)
1,C1-C2-C3-C4 180°; C3-C4-C6-O7 1°; C4-C6-C8-C9 178°; C6-C8-C9-O10 64°; C8-C9-O10-H19 -68°; hydrogen bond O10-H···O7 2.17 Å,0.0
2,C1-C2-C3-C4 -179°; C3-C4-C6-O7 8°; C4-C6-C8-C9 178°; C6-C8-C9-O10 -180°; C8-C9-O10-H19 -178°,10.2
3,C1-C2-C3-C4 180°; C3-C4-C6-O7 -9°; C4-C6-C8-C9 -178°; C6-C8-C9-O10 176°; C8-C9-O10-H19 70°,12.5
4,C1-C2-C3-C4 180°; C3-C4-C6-O7 39°; C4-C6-C8-C9 57°; C6-C8-C9-O10 58°; C8-C9-O10-H19 -173°,13.7

**C=C/C=C(\Cl)C(=O)CCO**

conformer,shape,ΔE (kJ/mol)
1,C1-C2-C3-C4 -179°; C3-C4-C6-O7 2°; C4-C6-C8-C9 177°; C6-C8-C9-O10 64°; C8-C9-O10-H19 -68°; hydrogen bond O10-H···O7 2.18 Å,0.0
2,C1-C2-C3-C4 -179°; C3-C4-C6-O7 -178°; C4-C6-C8-C9 178°; C6-C8-C9-O10 65°; C8-C9-O10-H19 -69°; hydrogen bond O10-H···O7 2.17 Å,3.6
3,C1-C2-C3-C4 -180°; C3-C4-C6-O7 0°; C4-C6-C8-C9 -180°; C6-C8-C9-O10 180°; C8-C9-O10-H19 180°,10.3
4,C1-C2-C3-C4 -180°; C3-C4-C6-O7 1°; C4-C6-C8-C9 -180°; C6-C8-C9-O10 -176°; C8-C9-O10-H19 -68°,12.8
5,C1-C2-C3-C4 -180°; C3-C4-C6-O7 12°; C4-C6-C8-C9 73°; C6-C8-C9-O10 50°; C8-C9-O10-H19 51°,14.4